Proton affinities (computed, isolated molecules, 298.15 K, machine-learned potential, ±0.5 kcal/mol):

CSSCCl

| ion formed | atom | proton affinity (kcal/mol) |
| --- | --- | --- |
| C[SH+]SCCl | S | 187.8 |
| CS[SH+]CCl | S | 184.2 |

NC(=O)c1coc(C=O)n1

| ion formed | atom | proton affinity (kcal/mol) |
| --- | --- | --- |
| NC(=[OH+])c1coc(C=O)n1 | O | 203.3 |
| NC(=O)c1coc(C=O)[nH+]1 | N | 202.0 |
| NC(=O)c1coc(C=[OH+])n1 | O | 187.3 |

C=Cc1cc(OC(C)=O)cc(C(F)(F)F)n1

| ion formed | atom | proton affinity (kcal/mol) |
| --- | --- | --- |
| C=Cc1cc(OC(C)=O)cc(C(F)(F)F)[nH+]1 | N | 218.9 |
| C=Cc1cc(OC(C)=[OH+])cc(C(F)(F)F)n1 | O | 189.4 |